**Conformers of C[C@@H](c1ccccc1)[C@]1([C@@H](C)c2cc[nH]c2)CC[C@H](F)CC1, calculated (gas phase, atoms numbered as in the SMILES, hydrogens last, ±0.4 kJ/mol)**

| conformer | shape | relative energy (kJ/mol) |
| --- | --- | --- |
| 1 | C1-C2-C3-C4 46°; C1-C2-C9-C10 -81°; C2-C9-C10-C11 69°; C9-C10-C12-C13 -79°; C2 on C9 axial; C10 on C9 equatorial; F20 on C19 equatorial | 0.0 |
| 2 | C1-C2-C3-C4 29°; C1-C2-C9-C10 -77°; C2-C9-C10-C11 -74°; C9-C10-C12-C13 72°; C2 on C9 axial; C10 on C9 equatorial; F20 on C19 equatorial | 3.9 |
| 3 | C1-C2-C3-C4 60°; C1-C2-C9-C10 -34°; C2-C9-C10-C11 170°; C9-C10-C12-C13 -68°; C2 on C9 axial; C10 on C9 equatorial; F20 on C19 equatorial | 8.6 |
| 4 | C1-C2-C3-C4 44°; C1-C2-C9-C10 51°; C2-C9-C10-C11 56°; C9-C10-C12-C13 95°; C2 on C9 axial; C10 on C9 equatorial; F20 on C19 equatorial | 9.1 |
| 5 | C1-C2-C3-C4 55°; C1-C2-C9-C10 159°; C2-C9-C10-C11 170°; C9-C10-C12-C13 -69°; C2 on C9 axial; C10 on C9 equatorial; F20 on C19 equatorial | 12.5 |